# Calculated geometry and vibrations (gas phase, Å, at the energy minimum)

## FC(F)[C@H]1C[C@H]2SCC[C@@H]2[C@H]2CCCC[C@@H]21, C13H20F2S

36
C13H20F2S
H -1.84 -2.55 1.17
C -1.25 1.94 0.14
C 0.25 1.87 -0.17
H 1.70 3.03 -1.34
H 2.72 0.61 0.01
H 0.12 -2.21 -1.13
C -1.59 0.84 1.12
H -1.37 -1.47 2.49
H 2.50 1.13 -1.65
H -3.96 -1.47 0.89
H 2.43 -3.07 -0.83
C 0.66 -2.00 -0.20
H 0.81 2.09 0.75
H 2.69 -1.96 0.50
C -1.26 -0.53 0.56
H 2.14 -1.18 -2.39
H 0.76 -0.46 1.27
H -1.77 -0.62 -0.41
H 0.17 0.29 -1.61
H 3.68 -1.03 -1.57
S -3.35 0.76 1.59
H -1.01 0.99 2.04
C 0.68 0.48 -0.67
H 0.36 -2.77 0.51
C 0.63 2.95 -1.15
C -1.89 -1.52 1.53
C 0.24 -0.63 0.32
C 2.16 -2.08 -0.45
F 0.01 2.75 -2.35
H -3.76 -1.38 2.65
H -1.50 2.92 0.53
F 0.22 4.17 -0.70
C -3.34 -1.07 1.69
C 2.19 0.38 -0.92
C 2.60 -1.00 -1.42
H -1.83 1.80 -0.78

Harmonic vibrations (cm^-1): 54, 63, 82, 101, 138, 155, 189, 191, 248, 284, 287, 310, 327, 381, 394, 446, 454, 486, 490, 518, 539, 569, 605, 700, 726, 797, 823, 843, 860, 865, 867, 914, 916, 950, 967, 982, 993, 1035, 1046, 1068, 1069, 1080, 1102, 1109, 1116, 1130, 1132, 1152, 1167, 1178, 1179, 1197, 1217, 1224, 1243, 1263, 1280, 1296, 1306, 1309, 1317, 1328, 1337, 1350, 1364, 1372, 1378, 1379, 1386, 1391, 1395, 1398, 1408, 1412, 1434, 1488, 1490, 1492, 1495, 1504, 1506, 1507, 2967, 2988, 2998, 3008, 3010, 3012, 3019, 3020, 3025, 3036, 3053, 3068, 3075, 3076, 3077, 3082, 3098, 3110, 3119, 3127
Zero-point energy: 8.587 eV
Entropy at 298.15 K (vibrations below 60 cm^-1 counted as 60): 501.2 J/(mol K)
Rotational constants (GHz): 0.538, 0.412, 0.250

## FC(F)[C@H]1C[C@@H]2SCC[C@H]2[C@H]2CCCC[C@H]21, C13H20F2S

36
C13H20F2S
C -0.34 1.31 0.25
H 0.01 -4.34 -1.11
C -0.35 1.49 -1.27
H 0.55 1.70 2.92
H -1.36 0.22 2.68
C 0.54 -0.88 -1.22
H 1.35 -0.87 -0.50
C 1.07 1.48 0.84
H 1.80 0.91 0.26
H 0.76 -0.71 3.50
H 0.01 -2.74 0.68
H -2.12 0.18 0.51
H -1.71 -2.90 0.35
H -1.55 -1.01 -1.26
H -1.31 -3.51 -1.95
C 0.66 -0.39 2.46
H 1.53 0.80 -2.15
H -1.39 1.39 -1.61
C -0.43 -3.36 -1.33
H 1.35 2.53 0.76
C 0.09 2.87 -1.70
H 1.27 -1.06 1.86
C 0.51 0.43 -2.00
F -0.69 3.82 -1.11
F -0.07 3.01 -3.04
H -0.96 2.10 0.69
H 2.19 1.14 2.64
H 0.10 0.26 -2.99
S 0.78 -2.36 -2.27
H 1.13 3.10 -1.46
C -0.80 -0.46 2.04
C -0.76 -2.57 -0.07
C 1.16 1.04 2.30
C -0.77 -1.11 -0.49
C -1.05 -0.03 0.59
H -1.21 -1.45 2.21

Harmonic vibrations (cm^-1): 58, 72, 92, 102, 128, 151, 195, 210, 257, 275, 301, 313, 332, 380, 426, 449, 455, 489, 493, 522, 548, 578, 679, 695, 699, 761, 794, 812, 859, 865, 874, 901, 924, 934, 968, 991, 996, 1027, 1048, 1052, 1070, 1082, 1097, 1109, 1123, 1132, 1139, 1148, 1154, 1168, 1192, 1202, 1210, 1242, 1248, 1281, 1292, 1295, 1306, 1318, 1330, 1333, 1342, 1351, 1361, 1371, 1375, 1379, 1391, 1394, 1397, 1398, 1406, 1415, 1448, 1486, 1493, 1497, 1500, 1502, 1506, 1512, 2989, 3012, 3019, 3023, 3027, 3033, 3037, 3041, 3043, 3043, 3066, 3071, 3077, 3078, 3082, 3090, 3093, 3095, 3105, 3126
Zero-point energy: 8.607 eV
Entropy at 298.15 K (vibrations below 60 cm^-1 counted as 60): 496.9 J/(mol K)
Rotational constants (GHz): 0.602, 0.395, 0.277

## FC(F)C1C[C@H]2SCS[C@@H]2C1, C7H10F2S2

21
C7H10F2S2
H 1.62 1.50 0.40
F 1.18 -0.02 2.49
C -0.00 -1.40 0.17
H 1.52 0.91 -1.25
H 2.09 -1.18 -0.41
H -3.43 1.70 -0.40
H -0.45 -0.59 -1.77
H 0.08 -2.42 -0.21
F 3.19 -0.18 1.65
H -3.30 1.32 -2.13
S -2.60 -0.53 -0.71
C -0.80 -0.48 -0.74
C 1.95 -0.74 1.63
C 1.14 0.78 -0.24
S -1.20 2.08 -1.29
H -0.47 -1.44 1.16
H 2.03 -1.75 2.02
C -2.81 1.24 -1.16
H -0.73 1.01 0.79
C 1.37 -0.69 0.24
C -0.38 0.89 -0.24

Harmonic vibrations (cm^-1): 31, 51, 80, 121, 215, 242, 272, 316, 363, 413, 459, 471, 536, 608, 682, 696, 739, 778, 833, 856, 875, 941, 965, 988, 1026, 1065, 1094, 1100, 1118, 1130, 1156, 1182, 1194, 1220, 1236, 1273, 1293, 1312, 1339, 1347, 1352, 1369, 1408, 1425, 1480, 1500, 1507, 3042, 3054, 3062, 3071, 3079, 3083, 3093, 3125, 3135, 3140
Zero-point energy: 4.497 eV
Entropy at 298.15 K (vibrations below 60 cm^-1 counted as 60): 430.4 J/(mol K)
Rotational constants (GHz): 1.714, 0.491, 0.431